Tautomeric equilibria (calculated, isolated molecules, 298.15 K, ±0.6 kcal/mol):

tautomer A: tautomer B; ΔH (A to B) (kcal/mol); ΔG (A to B) (kcal/mol)
CCCN=C(O)OCC#N: CCCNC(=O)OCC#N; -19.7; -19.7
C=C(O)Oc1cccc(S(=O)(=O)NCCC)c1: CCCNS(=O)(=O)c1cccc(OC(C)=O)c1; -25.9; -26.1